Electron affinities of radicals, computed (isolated molecules, 298.15 K, ±2 kJ/mol):

{"radical": "CC(C)(C)C1CCN(C[NH])C(=O)C1", "anion": "CC(C)(C)C1CCN(C[NH-])C(=O)C1", "electron_affinity_kj_per_mol": 136}
{"radical": "CC(C)(C)C1[CH]C(=O)N(CN)CC1", "anion": "CC(C)(C)C1[CH-]C(=O)N(CN)CC1", "electron_affinity_kj_per_mol": 158}
{"radical": "CC(C)(C)C1[CH]C(=O)N(Cc2ccccc2)CC1", "anion": "CC(C)(C)C1[CH-]C(=O)N(Cc2ccccc2)CC1", "electron_affinity_kj_per_mol": 158}
{"radical": "CC(C)(C)C1[CH]C(=O)N(Cl)CC1", "anion": "CC(C)(C)C1[CH-]C(=O)N(Cl)CC1", "electron_affinity_kj_per_mol": 183}
{"radical": "[CH2]S(=O)(=O)N1CCC(C(C)(C)C)CC1=O", "anion": "[CH2-]S(=O)(=O)N1CCC(C(C)(C)C)CC1=O", "electron_affinity_kj_per_mol": 239}
{"radical": "CC(C)(C)C1[CH]C(=O)N(S(C)(=O)=O)CC1", "anion": "CC(C)(C)C1[CH-]C(=O)N(S(C)(=O)=O)CC1", "electron_affinity_kj_per_mol": 218}